Enthalpies of homolysis (computed, isolated molecules, 298.15 K, from a machine-learned potential, ±0.5 kcal/mol)

**C=CCCC(F)C=C**

bond	radicals formed	enthalpy of homolysis (kcal/mol)
C-H	[CH]=CC(F)CCC=C + [H]	111.7
C-H	[CH]=CCCC(F)C=C + [H]	111.2
C-H	C=[C]C(F)CCC=C + [H]	109.3
C-H	C=[C]CCC(F)C=C + [H]	107.5
C-C	C=CCC[CH]F + [CH]=C	101.5
C-H	C=CC[CH]C(F)C=C + [H]	100.7
C-C	[CH]=C + [CH2]CC(F)C=C	100.5
C-F	C=C[CH]CCC=C + [F]	100.4
C-H	C=C[CH]CC(F)C=C + [H]	85.9
C-H	C=CCC[C](F)C=C + [H]	84.2
C-C	[CH2]CC=C + C=C[CH]F	76.6
C-C	[CH2]C=C + [CH2]C(F)C=C	76.2

**C=CCCC(N)C=C**

bond	radicals formed	enthalpy of homolysis (kcal/mol)
C-H	[CH]=CCCC(N)C=C + [H]	111.4
C-H	[CH]=CC(N)CCC=C + [H]	111.4
C-H	C=[C]C(N)CCC=C + [H]	108.3
C-H	C=[C]CCC(N)C=C + [H]	107.5
N-H	C=CCCC([NH])C=C + [H]	101.2
C-C	[CH]=C + [CH2]CC(N)C=C	100.3
C-H	C=CC[CH]C(N)C=C + [H]	99.4
C-C	C=CCC[CH]N + [CH]=C	93.9
C-H	C=C[CH]CC(N)C=C + [H]	85.4
C-H	C=CCC[C](N)C=C + [H]	76.9
C-C	[CH2]C=C + [CH2]C(N)C=C	75.4
C-N	C=C[CH]CCC=C + [NH2]	72.8
C-C	[CH2]CC=C + C=C[CH]N	68.3

**C=CCCC(S)C=C**

bond	radicals formed	enthalpy of homolysis (kcal/mol)
C-H	[CH]=CCCC(S)C=C + [H]	111.6
C-H	[CH]=CC(S)CCC=C + [H]	111.5
C-H	C=[C]C(S)CCC=C + [H]	109.5
C-H	C=[C]CCC(S)C=C + [H]	107.8
C-C	[CH]=C + [CH2]CC(S)C=C	100.8
C-H	C=CC[CH]C(S)C=C + [H]	99.7
C-C	C=CCC[CH]S + [CH]=C	95.4
S-H	C=CCCC([S])C=C + [H]	87.9
C-H	C=C[CH]CC(S)C=C + [H]	86.2
C-H	C=CCC[C](S)C=C + [H]	81.9
C-C	[CH2]C=C + [CH2]C(S)C=C	75.2
C-C	[CH2]CC=C + C=C[CH]S	72.5
C-S	C=C[CH]CCC=C + [SH]	61.5